**Bond lengths and angles (computed, isolated molecules, atoms numbered as in the SMILES, hydrogens last)**

CCOc1c(S)cccc1NC(=O)N[C@]12CCSC[C@@H]1CNC2

bond: length (Å)
C1-C2: 1.506
C2-O3: 1.443
O3-C4: 1.378
C4:C5: 1.397
C5-S6: 1.759
C5:C7: 1.394
C7:C8: 1.387
C8:C9: 1.389
C9:C10: 1.394
C10-N11: 1.419
N11-C12: 1.411
C12=O13: 1.219
C12-N14: 1.352
N14-C15: 1.462
C15-C16: 1.523
C16-C17: 1.525
C17-S18: 1.813
S18-C19: 1.813
C19-C20: 1.515
C20-C21: 1.531
C21-N22: 1.479
N22-C23: 1.474
C10:C4: 1.399
C20-C15: 1.534
C23-C15: 1.529
C1-H24: 1.089
C1-H25: 1.089
C1-H26: 1.089
C2-H27: 1.090
C2-H28: 1.092
S6-H29: 1.337
C7-H30: 1.081
C8-H31: 1.080
C9-H32: 1.082
N11-H33: 1.009
N14-H34: 1.008
C16-H35: 1.090
C16-H36: 1.091
C17-H37: 1.089
C17-H38: 1.090
C19-H39: 1.092
C19-H40: 1.090
C20-H41: 1.093
C21-H42: 1.094
C21-H43: 1.090
N22-H44: 1.009
C23-H45: 1.087
C23-H46: 1.093

angle: value (degrees)
C1-C2-O3: 107.7
C2-O3-C4: 112.6
O3-C4-C5: 119.3
O3-C4-C10: 120.0
C5-C4-C10: 120.6
C4-C5-S6: 121.7
C4-C5-C7: 119.5
S6-C5-C7: 118.7
C5-C7-C8: 119.9
C7-C8-C9: 120.5
C8-C9-C10: 120.4
C9-C10-N11: 119.9
C9-C10-C4: 119.0
N11-C10-C4: 121.0

CCOc1c(SCOC)nc(N(C)C)c(NC(C)=O)c1CC(C)=O

bond: length (Å)
C1-C2: 1.506
C2-O3: 1.439
O3-C4: 1.370
C4:C5: 1.394
C5-S6: 1.768
S6-C7: 1.814
C7-O8: 1.395
O8-C9: 1.413
C5:N10: 1.327
N10:C11: 1.328
C11-N12: 1.412
N12-C13: 1.457
N12-C14: 1.463
C11:C15: 1.402
C15-N16: 1.413
N16-C17: 1.366
C17-C18: 1.509
C17=O19: 1.219
C15:C20: 1.394
C20-C21: 1.495
C21-C22: 1.519
C22-C23: 1.505
C22=O24: 1.211
C20:C4: 1.393
C1-H25: 1.089
C1-H26: 1.088
C1-H27: 1.089
C2-H28: 1.093
C2-H29: 1.092
C7-H30: 1.085
C7-H31: 1.095
C9-H32: 1.092
C9-H33: 1.085
C9-H34: 1.094
C13-H35: 1.086
C13-H36: 1.095
C13-H37: 1.089
C14-H38: 1.087
C14-H39: 1.096
C14-H40: 1.089
N16-H41: 1.009
C18-H42: 1.088
C18-H43: 1.086
C18-H44: 1.089
C21-H45: 1.093
C21-H46: 1.090
C23-H47: 1.085
C23-H48: 1.090
C23-H49: 1.092

angle: value (degrees)
C1-C2-O3: 107.5
C2-O3-C4: 112.4
O3-C4-C5: 119.4
O3-C4-C20: 121.1
C5-C4-C20: 119.5
C4-C5-S6: 117.5
C4-C5-N10: 122.7
S6-C5-N10: 119.9
C5-S6-C7: 99.6
S6-C7-O8: 115.1
C7-O8-C9: 113.0
C5-N10-C11: 118.8
N10-C11-N12: 118.5
N10-C11-C15: 122.5

CCOc1c([N+](=O)[O-])ccc(OC)c1/N=N\c1cc[nH]c1

bond: length (Å)
C1-C2: 1.505
C2-O3: 1.444
O3-C4: 1.355
C4:C5: 1.400
C5-N6: 1.458
N6=O7: 1.225
N6-O8: 1.222
C5:C9: 1.383
C9:C10: 1.389
C10:C11: 1.393
C11-O12: 1.347
O12-C13: 1.417
C11:C14: 1.403
C14-N15: 1.434
N15=N16: 1.251
N16-C17: 1.407
C17:C18: 1.426
C18:C19: 1.366
C19:N20: 1.373
N20:C21: 1.359
C14:C4: 1.390
C21:C17: 1.391
C1-H22: 1.089
C1-H23: 1.088
C1-H24: 1.088
C2-H25: 1.090
C2-H26: 1.090
C9-H27: 1.079
C10-H28: 1.078
C13-H29: 1.090
C13-H30: 1.091
C13-H31: 1.084
C18-H32: 1.075
C19-H33: 1.074
N20-H34: 1.003
C21-H35: 1.073

angle: value (degrees)
C1-C2-O3: 106.9
C2-O3-C4: 114.2
O3-C4-C5: 121.3
O3-C4-C14: 120.1
C5-C4-C14: 118.2
C4-C5-N6: 120.6
C4-C5-C9: 121.5
N6-C5-C9: 117.9
C5-N6-O7: 117.1
C5-N6-O8: 118.0
O7-N6-O8: 124.9
C5-C9-C10: 120.0
C9-C10-C11: 119.6
C10-C11-O12: 124.7

CCOc1c([N+](=O)[O-])cnnc1NC

bond: length (Å)
C1-C2: 1.507
C2-O3: 1.442
O3-C4: 1.339
C4:C5: 1.369
C5-N6: 1.456
N6=O7: 1.222
N6-O8: 1.224
C5:C9: 1.409
C9:N10: 1.310
N10:N11: 1.346
N11:C12: 1.324
C12-N13: 1.355
N13-C14: 1.447
C12:C4: 1.432
C1-H15: 1.088
C1-H16: 1.089
C1-H17: 1.088
C2-H18: 1.086
C2-H19: 1.092
C9-H20: 1.080
N13-H21: 1.002
C14-H22: 1.090
C14-H23: 1.086
C14-H24: 1.087

angle: value (degrees)
C1-C2-O3: 107.0
C2-O3-C4: 120.4
O3-C4-C5: 130.4
O3-C4-C12: 115.0
C5-C4-C12: 114.6
C4-C5-N6: 123.7
C4-C5-C9: 119.3
N6-C5-C9: 116.9
C5-N6-O7: 117.3
C5-N6-O8: 117.3
O7-N6-O8: 125.4
C5-C9-N10: 122.9
C9-N10-N11: 119.4
N10-N11-C12: 120.2

CCOc1c([Si](C)(C)CC(=O)OC)ccnc1NO

bond: length (Å)
C1-C2: 1.507
C2-O3: 1.441
O3-C4: 1.374
C4:C5: 1.380
C5-Si6: 1.882
Si6-C7: 1.860
Si6-C8: 1.863
Si6-C9: 1.893
C9-C10: 1.492
C10=O11: 1.208
C10-O12: 1.345
O12-C13: 1.432
C5:C14: 1.410
C14:C15: 1.379
C15:N16: 1.344
N16:C17: 1.322
C17-N18: 1.393
N18-O19: 1.415
C17:C4: 1.408
C1-H20: 1.089
C1-H21: 1.088
C1-H22: 1.089
C2-H23: 1.091
C2-H24: 1.092
C7-H25: 1.090
C7-H26: 1.091
C7-H27: 1.091
C8-H28: 1.089
C8-H29: 1.091
C8-H30: 1.091
C9-H31: 1.090
C9-H32: 1.088
C13-H33: 1.084
C13-H34: 1.088
C13-H35: 1.087
C14-H36: 1.081
C15-H37: 1.081
N18-H38: 1.013
O19-H39: 0.975

angle: value (degrees)
C1-C2-O3: 107.6
C2-O3-C4: 113.2
O3-C4-C5: 121.3
O3-C4-C17: 118.8
C5-C4-C17: 119.7
C4-C5-Si6: 121.0
C4-C5-C14: 116.6
Si6-C5-C14: 121.9
C5-Si6-C7: 108.4
C5-Si6-C8: 113.8
C5-Si6-C9: 105.1
C7-Si6-C8: 110.6
C7-Si6-C9: 109.3
C8-Si6-C9: 109.4

CCOc1c[nH]c(CC(=O)[C@H]2NC[C@H](C(F)F)C[C@H]2S)c1

bond: length (Å)
C1-C2: 1.515
C2-O3: 1.420
O3-C4: 1.358
C4:C5: 1.377
C5:N6: 1.380
N6:C7: 1.362
C7-C8: 1.491
C8-C9: 1.512
C9=O10: 1.212
C9-C11: 1.519
C11-N12: 1.441
N12-C13: 1.452
C13-C14: 1.526
C14-C15: 1.506
C15-F16: 1.361
C15-F17: 1.359
C14-C18: 1.527
C18-C19: 1.530
C19-S20: 1.820
C7:C21: 1.376
C21:C4: 1.419
C19-C11: 1.534
C1-H22: 1.088
C1-H23: 1.088
C1-H24: 1.090
C2-H25: 1.094
C2-H26: 1.088
C5-H27: 1.074
N6-H28: 1.004
C8-H29: 1.097
C8-H30: 1.090
C11-H31: 1.108
N12-H32: 1.010
C13-H33: 1.103
C13-H34: 1.088
C14-H35: 1.092
C15-H36: 1.092
C18-H37: 1.088
C18-H38: 1.097
C19-H39: 1.090
S20-H40: 1.341
C21-H41: 1.076

angle: value (degrees)
C1-C2-O3: 112.3
C2-O3-C4: 115.6
O3-C4-C5: 129.9
O3-C4-C21: 122.0
C5-C4-C21: 108.1
C4-C5-N6: 106.9
C5-N6-C7: 110.0
N6-C7-C8: 123.0
N6-C7-C21: 108.2
C8-C7-C21: 128.8
C7-C8-C9: 115.4
C8-C9-O10: 122.8
C8-C9-C11: 116.8
O10-C9-C11: 120.3